**House of single atoms of S, S16, computed**

Start (Å):
S (-4.10, -0.04, -0.01); S (-2.26, 0.06, 0.01); S (-0.22, 0.03, -0.02); S (1.59, 0.01, -0.13); S (3.64, 0.08, -0.03); S (4.08, 1.47, 0.09); S (4.13, 3.35, -0.10); S (4.02, 5.10, -0.03); S (2.90, 6.63, -0.03); S (1.58, 7.79, -0.00); S (0.29, 9.24, 0.02); S (-1.17, 8.33, 0.05); S (-2.53, 6.97, -0.01); S (-3.64, 5.59, 0.09); S (-3.97, 3.82, -0.14); S (-4.03, 1.86, 0.03)

Relaxed: S4 and 4 S3
Energy released: 623 kcal/mol, ±2%

Heated to 2200 K, 1.5 ps at each temperature: 4 S3 and 2 S2


**Spider of single atoms of Cl and Na, Na17Cl21**

Start (Å):
Cl (1.45, 1.89, -0.03); Na (-0.51, 2.23, 0.04); Cl (-1.99, 0.91, 0.06); Na (-1.93, -0.91, -0.04); Cl (-0.52, -2.27, -0.02); Na (1.46, -1.94, 0.03); Cl (4.28, 1.84, 1.11); Na (6.14, 2.61, 1.88); Na (7.53, 3.15, 0.07); Cl (8.90, 3.84, -1.67); Cl (1.83, 4.26, 1.06); Cl (2.50, 6.10, 1.83); Cl (3.03, 7.58, 0.14); Cl (3.66, 8.85, -1.67); Cl (-1.85, 4.16, 1.12); Na (-2.63, 6.09, 1.89); Na (-3.26, 7.34, 0.20); Cl (-3.72, 8.93, -1.52); Cl (-4.22, 1.83, 1.10); Na (-6.13, 2.52, 1.96); Cl (-7.55, 3.01, 0.21); Cl (-8.82, 3.69, -1.62); Na (-4.11, -1.71, 1.15); Na (-6.07, -2.60, 1.96); Na (-7.51, -3.27, 0.21); Na (-8.99, -3.76, -1.50); Na (-1.67, -4.32, 1.13); Cl (-2.55, -6.04, 1.96); Na (-2.96, -7.61, 0.15); Na (-3.57, -8.86, -1.55); Cl (1.80, -4.20, 1.14); Na (2.56, -6.05, 1.97); Na (3.15, -7.48, 0.26); Cl (3.84, -8.82, -1.61); Cl (4.21, -1.77, 1.06); Cl (6.11, -2.56, 1.91); Cl (7.65, -3.10, 0.13); Cl (8.98, -3.62, -1.64)

Relaxed: Na17Cl21
Energy released: 5391 kJ/mol, ±2%

Relaxed positions (Å):
Cl (0.93, 3.06, -0.24); Na (-0.16, 4.86, -2.09); Cl (-2.65, 3.85, -1.94); Na (-1.47, 1.85, -3.07); Cl (-1.46, 0.20, -0.95); Na (0.58, 0.61, 0.84); Cl (2.28, -0.58, -0.98); Na (3.84, -0.47, 1.21); Na (2.10, 1.63, -2.31); Cl (0.67, 3.02, -3.94); Cl (-0.25, 3.95, 2.32); Cl (-0.97, 4.62, 4.06); Cl (3.87, 2.76, -0.10); Cl (5.86, 2.53, -0.06); Cl (1.01, 6.84, -0.73); Na (2.19, 5.11, 0.98); Na (2.69, 8.36, 0.46); Cl (3.96, 6.72, 1.84); Cl (-2.90, 1.15, 2.41); Na (-4.99, 0.07, 3.33); Cl (-5.09, -1.99, 1.92); Cl (-5.69, -5.04, -2.10); Na (-2.57, 2.42, 0.19); Na (-2.54, -1.28, 1.16); Na (-5.19, -3.38, -0.28); Na (-3.27, -5.71, -1.90); Na (0.09, -2.24, -0.95); Cl (-2.50, -3.37, -0.60); Na (-1.04, -5.05, 0.90); Na (0.82, -7.19, -0.14); Cl (-0.04, -2.10, 1.90); Na (1.78, -1.31, 3.74); Na (2.15, -4.21, 1.58); Cl (1.21, -4.62, -0.85); Cl (2.32, 1.01, 2.77); Cl (3.84, -2.59, 2.70); Cl (0.83, -6.31, 2.34); Cl (-1.73, -7.24, -0.53)

Heated to 2200 K, 1.5 ps at each temperature: Na17Cl19 and Cl2


**Spider of single atoms of H, Na and O, Na13H13O13**

Start (Å):
H 1.87 -0.04 0.06
H 1.13 1.32 -0.01
Na -0.39 1.52 0.02
Na -1.38 0.66 -0.02
O -1.42 -0.71 0.02
Na -0.34 -1.75 -0.10
O 1.08 -1.30 0.04
Na 3.06 1.37 0.73
O 4.44 1.81 1.37
Na 5.50 2.29 0.09
O 6.39 2.67 -1.27
Na 1.27 3.14 0.85
H 1.72 4.38 1.38
O 2.18 5.44 0.04
H 2.56 6.61 -1.17
O -1.36 3.04 0.96
H -2.01 4.48 1.31
O -2.34 5.39 0.05
O -2.73 6.38 -1.30
H -3.08 1.26 0.89
H -4.42 1.79 1.47
O -5.47 2.28 0.20
Na -6.60 2.74 -1.14
O -3.08 -1.31 0.95
Na -4.48 -1.95 1.36
Na -5.42 -2.27 0.01
O -6.45 -2.80 -1.10
H -1.18 -3.10 0.80
H -1.74 -4.59 1.27
Na -2.21 -5.52 0.11
Na -2.64 -6.50 -1.21
Na 1.31 -2.97 0.76
O 1.93 -4.53 1.31
H 2.32 -5.53 0.13
O 2.78 -6.37 -1.14
Na 3.24 -1.20 0.91
H 4.50 -1.83 1.34
H 5.56 -2.20 0.08
H 6.50 -2.67 -1.23

Relaxed: Na13H9O11, O2 (oxygen) and 2 H2
Energy released: 2041 kcal/mol, ±2%

Heated to 2200 K, 1.5 ps at each temperature: Na13H7O12, H2O and 2 H2


**Spring of single atoms of S, S25**

Start (Å):
S (3.31, 0.08, 0.08); S (2.54, 2.01, 0.51); S (0.88, 2.96, 0.96); S (-1.23, 3.01, 1.25); S (-2.80, 1.65, 1.80); S (-3.25, -0.33, 2.23); S (-2.33, -2.11, 2.58); S (-0.63, -3.14, 3.04); S (1.32, -2.93, 3.35); S (2.96, -1.37, 3.92); S (3.05, 0.54, 4.36); S (2.14, 2.34, 4.77); S (0.36, 3.16, 5.22); S (-1.67, 2.78, 5.59); S (-3.06, 1.21, 6.06); S (-3.08, -0.78, 6.59); S (-1.96, -2.56, 6.95); S (-0.10, -3.28, 7.33); S (1.84, -2.61, 7.93); S (2.95, -0.92, 8.33); S (2.99, 1.05, 8.71); S (1.83, 2.77, 9.23); S (-0.28, 3.17, 9.58); S (-2.08, 2.41, 10.04); S (-3.22, 0.84, 10.43)

Relaxed: S7, S5, S4, S3 and 3 S2
Energy released: 403 kcal/mol, ±2%

Heated to 2200 K, 1.5 ps at each temperature: S5, 3 S4, 2 S3 and S2


**Star of single atoms of H, Na and O, Na10H4O7**

Start (Å):
O -0.01 5.66 0.06
Na -0.60 4.05 -0.04
Na -1.06 2.62 -0.03
H -1.55 1.04 0.13
H -2.06 -0.55 0.04
Na -2.47 -2.06 -0.13
Na -3.05 -3.65 0.11
O -1.49 -3.19 -0.02
Na -0.20 -2.25 0.15
Na 1.13 -1.27 0.11
Na 2.43 -0.30 -0.03
O 3.85 0.65 0.07
O 5.10 1.62 0.04
H 2.46 1.72 -0.01
H 0.87 1.64 0.02
Na -2.37 1.74 -0.09
O -4.18 1.73 0.05
O -3.64 0.49 -0.07
O 1.53 -3.12 0.01
Na 2.80 -4.15 -0.06
Na 2.57 -2.23 0.08

Relaxed: Na10O7 and 2 H2 (hydrogen)
Energy released: 58.7 eV, ±2%

Relaxed positions (Å):
O (-0.89, 2.09, -1.20); Na (0.38, 3.53, -0.31); Na (0.45, 2.05, -2.87); H (-3.00, -2.81, 3.27); H (-2.91, -3.18, 2.61); Na (-3.93, -2.14, 0.43); Na (-3.29, -5.82, 0.49); O (-2.77, -3.88, 0.59); Na (-0.80, -3.06, 0.46); Na (-0.74, 0.28, 0.08); Na (3.56, 1.90, -0.93); O (3.77, 0.52, 0.94); O (3.75, -0.32, -0.10); H (6.25, 6.66, -0.82); H (5.94, 6.11, -1.21); Na (-2.96, 1.75, -1.25); O (-4.19, -0.08, -0.63); O (-3.21, 0.01, 0.28); O (0.60, -1.44, 0.32); Na (1.79, -0.91, -1.36); Na (2.27, -1.10, 1.58)


**Table of single atoms of C, C22**

Start (Å):
C (-3.16, -2.13, -0.16); C (-1.82, -2.13, -0.01); C (-0.07, -2.16, -0.10); C (1.40, -2.15, 0.07); C (2.92, -2.14, -0.07); C (3.23, -0.95, 0.06); C (3.23, 0.74, 0.07); C (3.26, 2.08, 0.03); C (1.69, 2.22, 0.02); C (0.23, 2.14, 0.02); C (-1.35, 2.12, 0.00); C (-2.96, 2.14, 0.01); C (-3.30, 0.88, 0.04); C (-3.17, -0.59, -0.07); C (-3.23, -2.06, -1.57); C (-3.20, -2.04, -3.12); C (-3.24, 2.18, -1.61); C (-3.29, 2.15, -3.16); C (3.21, -2.14, -1.57); C (3.21, -2.12, -3.27); C (3.24, 2.14, -1.49); C (3.19, 2.18, -3.14)

Relaxed: C22
Energy released: 3303 kJ/mol, ±2%